## Conformers of O=C(C[C@H]1CO1)SCc1ccco1 (calculated, isolated molecules, atoms numbered as in the SMILES, hydrogens last, from a machine-learned potential, ±0.004 eV)

| conformer | shape | energy above the lowest (eV) |
| --- | --- | --- |
| 1 | O1-C2-C3-C4 -39°; C2-C3-C4-C5 -153°; O1-C2-S7-C8 -4°; C2-S7-C8-C9 -81°; S7-C8-C9-C10 95° | 0.000 |
| 2 | O1-C2-C3-C4 -48°; C2-C3-C4-C5 -150°; O1-C2-S7-C8 1°; C2-S7-C8-C9 84°; S7-C8-C9-C10 -94° | 0.010 |
| 3 | O1-C2-C3-C4 53°; C2-C3-C4-C5 97°; O1-C2-S7-C8 2°; C2-S7-C8-C9 165°; S7-C8-C9-C10 108° | 0.056 |
| 4 | O1-C2-C3-C4 -48°; C2-C3-C4-C5 -149°; O1-C2-S7-C8 -1°; C2-S7-C8-C9 177°; S7-C8-C9-C10 -107° | 0.057 |
| 5 | O1-C2-C3-C4 -46°; C2-C3-C4-C5 -151°; O1-C2-S7-C8 -1°; C2-S7-C8-C9 -172°; S7-C8-C9-C10 -106° | 0.057 |